Acidities, calculated (gas phase, 298.15 K, machine-learned potential, ±2 kJ/mol)

C=CC=C(C=C)C(=O)C1CC1:

| ion formed | atom | deprotonation enthalpy (kJ/mol) |
| --- | --- | --- |
| C=CC=C(C=C)C(=O)[C-]1CC1 | C | 1556.7 |

C=CC=C(C=O)B(O)O:

| ion formed | atom | deprotonation enthalpy (kJ/mol) |
| --- | --- | --- |
| C=CC=C(C=O)B([O-])O | O | 1472.5 |

C=CC=C(C=O)C(C)=O:

| ion formed | atom | deprotonation enthalpy (kJ/mol) |
| --- | --- | --- |
| C=CC=C(C=O)C([CH2-])=O | C | 1487.3 |

C=CC=C(C=O)C(N)=O:

| ion formed | atom | deprotonation enthalpy (kJ/mol) |
| --- | --- | --- |
| C=CC=C(C=O)C([NH-])=O | N | 1473.3 |